## Enthalpies of isomers, calculated (isolated molecules, 298.15 K)

### C7H10O3 (±1.9 kJ/mol)

{"isomer": "C/C=C/C(=O)CC(=O)OC", "relative_enthalpy_kj_per_mol": 0.0}
{"isomer": "O=CCC(=O)/C=C/CCO", "relative_enthalpy_kj_per_mol": 70.9}
{"isomer": "O=C(O)CC=C=CCCO", "relative_enthalpy_kj_per_mol": 73.2}
{"isomer": "O=C(O)CCC=C=CCO", "relative_enthalpy_kj_per_mol": 74.1}
{"isomer": "COCCC(=O)/C=C/C=O", "relative_enthalpy_kj_per_mol": 108.1}
{"isomer": "COC=C=CCCC(=O)O", "relative_enthalpy_kj_per_mol": 116.9}
{"isomer": "COC(=O)CC=C=CCO", "relative_enthalpy_kj_per_mol": 124.1}
{"isomer": "CC(=O)OC=C=CCCO", "relative_enthalpy_kj_per_mol": 124.4}
{"isomer": "COCC=C=CCC(=O)O", "relative_enthalpy_kj_per_mol": 128.3}
{"isomer": "COC=C=CCOC(C)=O", "relative_enthalpy_kj_per_mol": 151.1}
{"isomer": "COCC=C=CC(=O)OC", "relative_enthalpy_kj_per_mol": 165.8}
{"isomer": "CO/C=C/C(=O)C[C@H]1CO1", "relative_enthalpy_kj_per_mol": 178.9}

### C3H4ClF2NO (±0.8 kJ/mol)

{"isomer": "O/N=C(\\Cl)CC(F)F", "relative_enthalpy_kj_per_mol": 0.0}
{"isomer": "O/N=C(/Cl)CC(F)F", "relative_enthalpy_kj_per_mol": 10.0}

### C10H16N4S (±1 kJ/mol)

{"isomer": "C[C@H](c1ncccn1)N1CC[C@@H](CN)S1", "relative_enthalpy_kj_per_mol": 0.0}
{"isomer": "C[C@H](c1ncccn1)N1CC[C@H](CN)S1", "relative_enthalpy_kj_per_mol": 4.6}

### C9H14N4O4P2 (±1.2 kJ/mol)

{"isomer": "CP(C)[C@H](C=O)[P@](C)OC(=O)/C(=N/O)c1cnn[nH]1", "relative_enthalpy_kj_per_mol": 0.0}
{"isomer": "CP(C)[C@H](C=O)[P@@](C)OC(=O)/C(=N/O)c1cnn[nH]1", "relative_enthalpy_kj_per_mol": 2.3}
{"isomer": "CP(C)[C@H](C=O)[P@@](C)OC(=O)/C(=N\\O)c1cnn[nH]1", "relative_enthalpy_kj_per_mol": 16.5}
{"isomer": "CP(C)[C@H](C=O)[P@](C)OC(=O)/C(=N\\O)c1cnn[nH]1", "relative_enthalpy_kj_per_mol": 21.1}

### C7H11BO2 (±0.8 kJ/mol)

{"isomer": "C=CC/C=C/C=C/B(O)O", "relative_enthalpy_kj_per_mol": 0.0}
{"isomer": "C=CC/C=C\\C=C\\B(O)O", "relative_enthalpy_kj_per_mol": 5.7}
{"isomer": "C=CC/C=C/C=C\\B(O)O", "relative_enthalpy_kj_per_mol": 5.7}
{"isomer": "C=CC/C=C\\C=C/B(O)O", "relative_enthalpy_kj_per_mol": 13.7}

### C14H17NO3 (±1.2 kJ/mol)

{"isomer": "C=C[C@H](OC/C=C/CC(=O)O)c1ccc(N)cc1", "relative_enthalpy_kj_per_mol": 0.0}
{"isomer": "C=C[C@H](OC/C=C\\CC(=O)O)c1ccc(N)cc1", "relative_enthalpy_kj_per_mol": 14.7}

### C11H10ClNOS (±1 kJ/mol)

{"isomer": "CCOc1cc2sncc2cc1/C=C/Cl", "relative_enthalpy_kj_per_mol": 0.0}
{"isomer": "CCOc1cc2sncc2cc1/C=C\\Cl", "relative_enthalpy_kj_per_mol": 2.5}

### C4H9NOS (±0.7 kJ/mol)

{"isomer": "CO[N@]1C[C@H]1SC", "relative_enthalpy_kj_per_mol": 0.0}
{"isomer": "CO[N@]1C[C@@H]1SC", "relative_enthalpy_kj_per_mol": 11.3}